Enthalpies of isomers, calculated (isolated molecules, 298.15 K)

C15H26N2O4S (±1.3 kJ/mol)

isomer: relative enthalpy (kJ/mol)
O=C(O[C@@H]1CSCO1)N1CCCC[C@@H]2NC[C@H](O)CCC[C@@H]21: 0
O=C(O[C@@H]1CSCO1)N1CCCC[C@@H]2NC[C@@H](O)CCC[C@H]21: 0
O=C(O[C@@H]1CSCO1)N1CCCC[C@@H]2NC[C@H](O)CCC[C@H]21: 4
O=C(O[C@@H]1CSCO1)N1CCCC[C@H]2NC[C@@H](O)CCC[C@@H]21: 4

C11H15N (±0.9 kJ/mol)

CCC/N=C/Cc1ccccc1: 0
CCC/N=C\Cc1ccccc1: 17

C2H3BBrN (±1 kJ/mol)

N#CCBBr: 0
N#CBCBr: 88

C9H8ClNO2 (±1 kJ/mol)

C/C(Cl)=C/c1ccc([N+](=O)[O-])cc1: 0
C/C(Cl)=C\c1ccc([N+](=O)[O-])cc1: 2

C9H12O2 (±2 kJ/mol)

COC(=O)C=C=CC1CCC1: 0
C=C(C)[C@@H]1[C@H]2[C@@H](OC(C)=O)[C@@H]12: 11
C=C(CO/C=C/C=O)C1CC1: 30
C#CC(CC#CC)(OC)OC: 203

C8H12O4 (±0.9 kJ/mol)

COC/C=C/C(=O)COC(C)=O: 0
COC/C=C\C(=O)COC(C)=O: 0